**Effects of one substituent (calculated, gas phase, 298.15 K, from a machine-learned potential, ±0.5 kcal/mol)**

Bond dissociation enthalpy

substituent: molecule; product; bond dissociation enthalpy (kcal/mol)
isopropenyl: C=C(C)c1ccc(C(=O)O)s1; C=C(C)c1c[c]c(C(=O)O)s1 + [H]; 115.9
amino: Nc1ccc(C(=O)O)s1; Nc1c[c]c(C(=O)O)s1 + [H]; 116.3
methylthio: CSc1ccc(C(=O)O)s1; CSc1c[c]c(C(=O)O)s1 + [H]; 116.5
acetamido: CC(=O)Nc1ccc(C(=O)O)s1; CC(=O)Nc1c[c]c(C(=O)O)s1 + [H]; 116.7
H: O=C(O)c1cccs1 (2-carboxythiophene); O=C(O)c1[c]ccs1 + [H]; 116.7
vinyl: C=Cc1ccc(C(=O)O)s1; C=Cc1c[c]c(C(=O)O)s1 + [H]; 116.8
chloromethyl: O=C(O)c1ccc(CCl)s1; O=C(O)c1[c]cc(CCl)s1 + [H]; 116.9
methoxycarbonyl: COC(=O)c1ccc(C(=O)O)s1; COC(=O)c1c[c]c(C(=O)O)s1 + [H]; 117.1

Deprotonation enthalpy

substituent: molecule; product; deprotonation enthalpy (kcal/mol)
carboxy: COCC(N)C(=O)NCC(=O)O; COC[C-](N)C(=O)NCC(=O)O; 350.7
hydroxymethyl: COCC(N)C(=O)NCCO; COC[C-](N)C(=O)NCCO; 362.7
4-chlorophenyl: COCC(N)C(=O)NCc1ccc(Cl)cc1; COC[C-](N)C(=O)NCc1ccc(Cl)cc1; 363.3
4-fluorophenyl: COCC(N)C(=O)NCc1ccc(F)cc1; COC[C-](N)C(=O)NCc1ccc(F)cc1; 365.3
dimethylamino: COCC(N)C(=O)NCN(C)C; COC[C-](N)C(=O)NCN(C)C; 368.1
dimethylphosphino: COCC(N)C(=O)NCP(C)C; COC[C-](N)C(=O)NCP(C)C; 369.1
H: CNC(=O)C(N)COC; CNC(=O)[C-](N)COC; 371.5

Hydrolysis of the C(=O)-N bond with O

substituent: molecule; product; reaction enthalpy (kcal/mol)
chloromethyl: CC(=O)N(C)CCCl; CC(=O)O + CNCCCl; 5.1
formyl: CC(=O)N(C)CC=O; CC(=O)O + CNCC=O; 5.3
2-thienyl: CC(=O)N(C)Cc1cccs1; CC(=O)O + CNCc1cccs1; 5.6
2-oxopropyl: CC(=O)CCN(C)C(C)=O; CC(=O)O + CNCCC(C)=O; 5.8
dimethylphosphino: CC(=O)N(C)CP(C)C; CC(=O)O + CNCP(C)C; 6.0
trimethylsilyl: CC(=O)N(C)C[Si](C)(C)C; CC(=O)O + CNC[Si](C)(C)C; 6.0
4-methylphenyl: CC(=O)N(C)Cc1ccc(C)cc1; CC(=O)O + CNCc1ccc(C)cc1; 6.2
dihydroxyboryl: CC(=O)N(C)CB(O)O; CC(=O)O + CNCB(O)O; 7.4